## Enthalpies of isomers (calculated, isolated molecules, 298.15 K, ±0.012 eV)

### C16H18F3NS

isomer	ΔH relative to the lowest isomer listed (eV)
FC(F)(F)[C@H]1CC[C@@H]2CSN[C@H]2[C@@H]1/C=C/c1ccccc1	0.000
FC(F)(F)[C@H]1CC[C@H]2CSN[C@@H]2[C@@H]1/C=C\c1ccccc1	0.094
FC(F)(F)[C@H]1CC[C@H]2CSN[C@@H]2[C@H]1/C=C/c1ccccc1	0.109
FC(F)(F)[C@H]1CC[C@H]2CSN[C@H]2[C@@H]1/C=C\c1ccccc1	0.100

### C14H14N2O

isomer	ΔH relative to the lowest isomer listed (eV)
CN(c1ccccc1)c1cccc(/C=N/O)c1	0.000
CN(c1ccccc1)c1cccc(/C=N\O)c1	0.101

### C11H11F

isomer	ΔH relative to the lowest isomer listed (eV)
F/C(=C/c1ccccc1)C1CC1	0.009
F/C(=C\c1ccccc1)C1CC1	0.000